Geometry and vibrations (calculated, gas phase, Å, at the energy minimum):

CN[C@]12C[C@H](S[C@@H](C(C)=O)c3ccn[nH]3)C[C@@H]1C[C@H](C)CO2, C16H25N3O2S

Harmonic vibrations (cm^-1): 21, 32, 37, 68, 81, 91, 95, 108, 117, 125, 168, 178, 189, 194, 208, 229, 248, 263, 295, 313, 319, 334, 346, 352, 378, 412, 433, 470, 511, 528, 559, 565, 578, 614, 627, 660, 666, 704, 715, 736, 756, 794, 797, 805, 854, 870, 888, 891, 894, 935, 937, 946, 959, 982, 988, 1004, 1029, 1037, 1055, 1058, 1058, 1063, 1095, 1106, 1124, 1127, 1138, 1151, 1159, 1166, 1173, 1184, 1204, 1206, 1218, 1243, 1257, 1260, 1284, 1290, 1298, 1305, 1312, 1314, 1328, 1338, 1352, 1371, 1379, 1386, 1401, 1410, 1414, 1427, 1444, 1461, 1470, 1483, 1490, 1494, 1495, 1502, 1504, 1505, 1506, 1509, 1518, 1536, 1597, 1748, 2977, 3006, 3012, 3016, 3026, 3030, 3044, 3067, 3067, 3071, 3083, 3086, 3093, 3096, 3102, 3111, 3119, 3124, 3126, 3133, 3168, 3252, 3270, 3561, 3640
Zero-point energy: 1059 kJ/mol
Entropy at 298.15 K (vibrations below 60 cm^-1 counted as 60): 640.8 J/(mol K)
Rotational constants (GHz): 0.453, 0.165, 0.138

47
CN[C@]12C[C@H](S[C@@H](C(C)=O)c3ccn[nH]3)C[C@@H]1C[C@H](C)CO2 C16H25N3O2S
C -0.25 1.00 3.32
N -0.16 1.16 1.88
C -1.24 0.57 1.12
C -1.03 -0.94 1.07
C 0.08 -1.11 0.00
S 1.65 -1.55 0.81
C 2.47 -2.51 -0.53
C 1.76 -3.84 -0.54
C 2.24 -4.86 0.46
O 0.84 -4.07 -1.30
C 2.52 -1.78 -1.83
C 3.34 -0.75 -2.24
C 2.88 -0.42 -3.53
N 1.85 -1.18 -3.90
N 1.65 -1.99 -2.85
C 0.15 0.22 -0.79
C -1.12 0.94 -0.36
C -1.31 2.43 -0.57
C -2.66 2.82 0.05
C -2.88 4.32 0.03
C -2.78 2.29 1.48
O -2.53 0.90 1.61
H -1.19 1.38 3.74
H -0.17 -0.05 3.59
H 0.58 1.52 3.79
H -0.04 2.13 1.64
H -0.77 -1.38 2.03
H -1.95 -1.41 0.72
H -0.16 -1.95 -0.65
H 3.48 -2.64 -0.15
H 1.47 -5.62 0.61
H 3.14 -5.33 0.06
H 2.49 -4.39 1.40
H 4.14 -0.30 -1.69
H 3.25 0.33 -4.20
H 0.94 -2.71 -2.86
H 1.03 0.79 -0.50
H 0.20 0.06 -1.87
H -1.97 0.44 -0.83
H -0.50 3.00 -0.11
H -1.30 2.68 -1.63
H -3.44 2.33 -0.54
H -2.83 4.71 -0.99
H -2.12 4.83 0.62
H -3.86 4.59 0.44
H -2.10 2.86 2.13
H -3.79 2.45 1.85

CN[C@]12CC[C@H]([C@H](OC)C(F)(F)F)[C@]1(SC)CS[C@@H](C(F)F)C2, C14H22F5NOS2

Harmonic vibrations (cm^-1): 24, 38, 56, 61, 70, 87, 93, 117, 125, 136, 141, 155, 166, 176, 200, 206, 220, 234, 264, 272, 282, 288, 302, 313, 315, 331, 362, 372, 387, 414, 417, 437, 460, 498, 527, 531, 551, 582, 588, 631, 650, 691, 732, 744, 748, 762, 794, 817, 839, 874, 893, 928, 945, 971, 980, 984, 1006, 1016, 1028, 1050, 1076, 1085, 1101, 1107, 1114, 1123, 1143, 1152, 1160, 1166, 1171, 1184, 1187, 1190, 1204, 1218, 1228, 1234, 1250, 1278, 1286, 1290, 1304, 1312, 1324, 1341, 1347, 1350, 1361, 1384, 1389, 1398, 1403, 1428, 1459, 1463, 1473, 1481, 1484, 1499, 1501, 1503, 1504, 1510, 1517, 1523, 1534, 2997, 3024, 3028, 3034, 3060, 3067, 3081, 3086, 3089, 3089, 3093, 3097, 3109, 3111, 3112, 3122, 3128, 3137, 3142, 3147, 3150, 3542
Zero-point energy: 951 kJ/mol
Entropy at 298.15 K (vibrations below 60 cm^-1 counted as 60): 678.5 J/(mol K)
Rotational constants (GHz): 0.398, 0.141, 0.132

45
CN[C@]12CC[C@H]([C@H](OC)C(F)(F)F)[C@]1(SC)CS[C@@H](C(F)F)C2 C14H22F5NOS2
C -0.42 0.59 3.13
N -0.09 0.12 1.79
C -0.66 0.90 0.68
C -2.17 0.66 0.56
C -2.25 -0.79 0.05
C -0.96 -1.04 -0.79
C -0.16 -2.32 -0.47
O 0.73 -2.49 -1.54
C 1.97 -3.11 -1.21
C -1.07 -3.55 -0.37
F -1.66 -3.61 0.84
F -0.37 -4.68 -0.51
F -2.03 -3.55 -1.29
C -0.15 0.29 -0.66
S -0.74 1.36 -2.03
C 0.19 0.66 -3.40
C 1.37 0.20 -0.64
S 2.18 1.81 -0.48
C 1.28 2.50 0.94
C 1.63 3.97 1.00
F 1.04 4.54 2.08
F 2.97 4.15 1.15
C -0.24 2.35 0.84
H -0.14 -0.18 3.84
H -1.48 0.82 3.27
H 0.15 1.49 3.37
H -0.42 -0.83 1.72
H -2.61 1.36 -0.15
H -2.69 0.79 1.51
H -3.14 -0.96 -0.56
H -2.32 -1.47 0.89
H -1.23 -1.17 -1.83
H 0.38 -2.26 0.48
H 2.45 -2.58 -0.38
H 2.60 -3.03 -2.09
H 1.84 -4.16 -0.95
H 1.23 0.98 -3.39
H 0.14 -0.43 -3.39
H -0.28 1.03 -4.31
H 1.76 -0.21 -1.57
H 1.69 -0.43 0.18
H 1.66 2.04 1.86
H 1.32 4.52 0.11
H -0.69 2.77 1.75
H -0.61 2.94 0.00

CN[C@]12CC[C@H]([C@H](OC)C(F)(F)F)[C@@]1(SC)CS[C@@H](C(F)F)C2, C14H22F5NOS2

Harmonic vibrations (cm^-1): 25, 38, 58, 64, 66, 77, 91, 101, 117, 132, 146, 155, 172, 176, 199, 204, 212, 218, 239, 247, 267, 276, 289, 298, 308, 331, 342, 367, 374, 410, 441, 455, 479, 508, 536, 544, 551, 583, 603, 633, 690, 696, 718, 730, 758, 764, 788, 820, 825, 867, 890, 935, 943, 966, 969, 971, 981, 1001, 1025, 1045, 1060, 1085, 1103, 1106, 1125, 1136, 1146, 1159, 1166, 1169, 1179, 1186, 1188, 1201, 1208, 1228, 1232, 1265, 1270, 1286, 1294, 1302, 1305, 1314, 1323, 1331, 1339, 1354, 1358, 1386, 1388, 1406, 1418, 1419, 1448, 1461, 1474, 1482, 1487, 1493, 1496, 1506, 1509, 1513, 1518, 1525, 1530, 2990, 3028, 3036, 3052, 3054, 3061, 3063, 3065, 3066, 3077, 3083, 3102, 3105, 3108, 3109, 3124, 3126, 3139, 3145, 3148, 3153, 3516
Zero-point energy: 951 kJ/mol
Entropy at 298.15 K (vibrations below 60 cm^-1 counted as 60): 684.4 J/(mol K)
Rotational constants (GHz): 0.320, 0.166, 0.143

45
CN[C@]12CC[C@H]([C@H](OC)C(F)(F)F)[C@@]1(SC)CS[C@@H](C(F)F)C2 C14H22F5NOS2
C 0.41 3.72 0.47
N 0.25 2.36 0.97
C 0.33 1.30 -0.02
C -0.53 1.43 -1.28
C -0.76 -0.00 -1.79
C -0.31 -0.95 -0.65
C -1.18 -2.19 -0.46
O -0.65 -2.97 0.58
C -1.61 -3.63 1.38
C -1.23 -3.04 -1.73
F -1.93 -2.45 -2.71
F -1.81 -4.22 -1.50
F -0.01 -3.29 -2.21
C -0.16 -0.06 0.60
S -1.69 0.09 1.61
C -3.05 0.69 0.57
C 0.80 -0.58 1.69
S 2.48 -0.88 1.13
C 2.78 0.82 0.59
C 4.21 0.95 0.14
F 4.48 2.25 -0.16
F 4.44 0.24 -1.00
C 1.79 1.20 -0.50
H -0.24 3.96 -0.38
H 1.44 3.90 0.17
H 0.18 4.41 1.28
H -0.62 2.27 1.48
H -0.05 2.06 -2.03
H -1.48 1.91 -1.04
H -0.18 -0.21 -2.69
H -1.80 -0.16 -2.05
H 0.69 -1.33 -0.86
H -2.22 -1.91 -0.24
H -2.32 -2.91 1.79
H -2.14 -4.41 0.83
H -1.06 -4.09 2.20
H -3.12 0.15 -0.37
H -3.94 0.48 1.15
H -2.98 1.76 0.38
H 0.83 0.14 2.50
H 0.44 -1.54 2.06
H 2.65 1.48 1.45
H 4.93 0.62 0.89
H 1.87 0.49 -1.32
H 2.06 2.18 -0.91